## Enthalpies of isomers of C12H17F2NO2S (calculated, isolated molecules, 298.15 K, ±1.2 kJ/mol)

isomer: enthalpy above the lowest of these (kJ/mol)
- NC(=O)[C@@]1(C(F)F)C[C@@H]2CCC[C@H]3SCC[C@@]23O1: 8.8
- NC(=O)[C@@]1(C(F)F)C[C@H]2CCC[C@@H]3SCC[C@@]23O1: 129.9
- NC(=O)[C@@]1(C(F)F)C[C@H]2CCC[C@@H]3SCC[C@]23O1: 0.0
- NC(=O)[C@@]1(C(F)F)C[C@@H]2CCC[C@H]3SCC[C@]23O1: 126.7